Conformers (calculated, isolated molecules, atoms numbered as in the SMILES, hydrogens last, ±0.1 kcal/mol):

C=C[C@@H](OC(=O)CCN)c1ccc([N+](=O)[O-])cc1:

| conformer | shape | energy above the lowest (kcal/mol) |
| --- | --- | --- |
| 1 | C1-C2-C3-O4 -132°; C2-C3-O4-C5 -158°; C3-O4-C5-O6 3°; O4-C5-C7-C8 176°; C5-C7-C8-N9 -65° | 0.00 |
| 2 | C1-C2-C3-O4 124°; C2-C3-O4-C5 -164°; C3-O4-C5-O6 2°; O4-C5-C7-C8 171°; C5-C7-C8-N9 -64° | 0.14 |
| 3 | C1-C2-C3-O4 114°; C2-C3-O4-C5 -86°; C3-O4-C5-O6 -3°; O4-C5-C7-C8 174°; C5-C7-C8-N9 -64° | 0.32 |
| 4 | C1-C2-C3-O4 116°; C2-C3-O4-C5 -88°; C3-O4-C5-O6 -3°; O4-C5-C7-C8 169°; C5-C7-C8-N9 -64° | 0.40 |
| 5 | C1-C2-C3-O4 -1°; C2-C3-O4-C5 -86°; C3-O4-C5-O6 -2°; O4-C5-C7-C8 -161°; C5-C7-C8-N9 62° | 0.62 |

C=C[C@@H](OC(=O)CCN)c1ccccc1:

| conformer | shape | energy above the lowest (kcal/mol) |
| --- | --- | --- |
| 1 | C1-C2-C3-O4 0°; C2-C3-O4-C5 -156°; C3-O4-C5-O6 3°; O4-C5-C7-C8 -177°; C5-C7-C8-N9 65° | 0.00 |
| 2 | C1-C2-C3-O4 1°; C2-C3-O4-C5 -156°; C3-O4-C5-O6 4°; O4-C5-C7-C8 180°; C5-C7-C8-N9 -66° | 0.08 |
| 3 | C1-C2-C3-O4 -132°; C2-C3-O4-C5 -156°; C3-O4-C5-O6 3°; O4-C5-C7-C8 -175°; C5-C7-C8-N9 65° | 0.17 |
| 4 | C1-C2-C3-O4 -1°; C2-C3-O4-C5 -160°; C3-O4-C5-O6 6°; O4-C5-C7-C8 110°; C5-C7-C8-N9 -67° | 1.04 |
| 5 | C1-C2-C3-O4 -132°; C2-C3-O4-C5 -158°; C3-O4-C5-O6 3°; O4-C5-C7-C8 137°; C5-C7-C8-N9 69°; hydrogen bond N9-H···O6 2.30 Å | 1.76 |

C=C[C@@H](OC(=O)CCO)C1CC1:

| conformer | shape | energy above the lowest (kcal/mol) |
| --- | --- | --- |
| 1 | C1-C2-C3-O4 123°; C2-C3-O4-C5 -141°; C3-O4-C5-O6 2°; O4-C5-C7-C8 -170°; C5-C7-C8-O9 -64°; hydrogen bond O9-H···O6 2.13 Å | 0.00 |
| 2 | C1-C2-C3-O4 1°; C2-C3-O4-C5 -143°; C3-O4-C5-O6 1°; O4-C5-C7-C8 -179°; C5-C7-C8-O9 -179° | 2.65 |
| 3 | C1-C2-C3-O4 124°; C2-C3-O4-C5 -142°; C3-O4-C5-O6 1°; O4-C5-C7-C8 179°; C5-C7-C8-O9 -180° | 2.84 |
| 4 | C1-C2-C3-O4 124°; C2-C3-O4-C5 -135°; C3-O4-C5-O6 2°; O4-C5-C7-C8 136°; C5-C7-C8-O9 -67° | 3.08 |
| 5 | C1-C2-C3-O4 2°; C2-C3-O4-C5 -141°; C3-O4-C5-O6 2°; O4-C5-C7-C8 -175°; C5-C7-C8-O9 178° | 3.24 |

C=C[C@@H](OC(=O)CCO)C1CCC1:

| conformer | shape | energy above the lowest (kcal/mol) |
| --- | --- | --- |
| 1 | C1-C2-C3-O4 115°; C2-C3-O4-C5 -87°; C3-O4-C5-O6 -5°; O4-C5-C7-C8 167°; C5-C7-C8-O9 63°; hydrogen bond O9-H···O6 2.11 Å | 0.00 |
| 2 | C1-C2-C3-O4 122°; C2-C3-O4-C5 -126°; C3-O4-C5-O6 -3°; O4-C5-C7-C8 170°; C5-C7-C8-O9 63°; hydrogen bond O9-H···O6 2.13 Å | 1.22 |
| 3 | C1-C2-C3-O4 2°; C2-C3-O4-C5 -137°; C3-O4-C5-O6 2°; O4-C5-C7-C8 49°; C5-C7-C8-O9 -75° | 1.70 |
| 4 | C1-C2-C3-O4 127°; C2-C3-O4-C5 -141°; C3-O4-C5-O6 1°; O4-C5-C7-C8 140°; C5-C7-C8-O9 -68° | 2.35 |
| 5 | C1-C2-C3-O4 -1°; C2-C3-O4-C5 -128°; C3-O4-C5-O6 -1°; O4-C5-C7-C8 -176°; C5-C7-C8-O9 180° | 2.93 |